Conformers, computed (isolated molecules, atoms numbered as in the SMILES, hydrogens last, from a machine-learned potential, ±0.1 kcal/mol)

**CC(C)[C@@]12CCC[C@@H]1CC[C@H](C(C)(C)C)NC2**

conformer  shape                                   relative energy (kcal/mol)
1          C1-C2-C4-C5 -166°; C10-C11-C12-C13 53°  0.00
2          C1-C2-C4-C5 -49°; C10-C11-C12-C13 -68°  0.11
3          C1-C2-C4-C5 -50°; C10-C11-C12-C13 -67°  0.18
4          C1-C2-C4-C5 76°; C10-C11-C12-C13 168°   1.66
5          C1-C2-C4-C5 -67°; C10-C11-C12-C13 170°  3.06

**CC(C)[C@@]12CCC[C@H]1CC[C@H](C(C)(C)C)NC2**

conformer  shape                                    relative energy (kcal/mol)
1          C1-C2-C4-C5 -60°; C10-C11-C12-C13 65°    0.00
2          C1-C2-C4-C5 -69°; C10-C11-C12-C13 -65°   2.07
3          C1-C2-C4-C5 78°; C10-C11-C12-C13 64°     2.18
4          C1-C2-C4-C5 -151°; C10-C11-C12-C13 170°  2.56

**CC(C)[C@@]12CCC[C@@H]1CCNC2**

conformer  shape                                                                        relative energy (kcal/mol)
1          C1-C2-C4-C5 49°; C2 on C4 axial; C5 on C4 equatorial; C7 on C8 axial         0.00
2          C1-C2-C4-C5 77°; C2 on C4 equatorial; C5 on C4 axial; C7 on C8 equatorial    0.27
3          C1-C2-C4-C5 -168°; C2 on C4 axial; C5 on C4 equatorial; C7 on C8 axial       2.05
4          C1-C2-C4-C5 -161°; C2 on C4 equatorial; C5 on C4 axial; C7 on C8 equatorial  2.43
5          C1-C2-C4-C5 67°; C2 on C4 axial; C5 on C4 equatorial; C7 on C8 axial         3.11

**CC(C)[C@@]12CCC[C@@H]1CCSCC2**

conformer  shape             relative energy (kcal/mol)
1          C1-C2-C4-C5 71°   0.00
2          C1-C2-C4-C5 -69°  0.06
3          C1-C2-C4-C5 -47°  0.23
4          C1-C2-C4-C5 74°   0.84
5          C1-C2-C4-C5 174°  1.46

**CC(C)[C@@]12CCC[C@@H]1CNCC2**

conformer  shape                                                                        relative energy (kcal/mol)
1          C1-C2-C4-C5 76°; C2 on C4 equatorial; C5 on C4 axial; C7 on C8 equatorial    0.00
2          C1-C2-C4-C5 -75°; C2 on C4 axial; C5 on C4 equatorial; C7 on C8 axial        0.42
3          C1-C2-C4-C5 -163°; C2 on C4 equatorial; C5 on C4 axial; C7 on C8 equatorial  2.20
4          C1-C2-C4-C5 -35°; C2 on C4 equatorial; C5 on C4 axial; C7 on C8 equatorial   2.82

**CC(C)[C@@]12CCC[C@H]1CNCC2**

conformer  shape                                                                       relative energy (kcal/mol)
1          C1-C2-C4-C5 80°; C2 on C4 axial; C5 on C4 equatorial; C7 on C8 equatorial   0.00
2          C1-C2-C4-C5 83°; C2 on C4 axial; C5 on C4 equatorial; C7 on C8 equatorial   1.11
3          C1-C2-C4-C5 -68°                                                            3.96
4          C1-C2-C4-C5 -22°; C2 on C4 axial; C5 on C4 equatorial; C7 on C8 equatorial  5.54